Proton affinities, calculated (isolated molecules, 298.15 K, from a machine-learned potential, ±1.9 kJ/mol):

**c1cnnnc1**

ion formed,atom,proton affinity (kJ/mol)
c1cn[nH+]nc1,N,875.6
c1cnn[nH+]c1,N,859.0

**c1n[nH]c2c1CC2**

ion formed,atom,proton affinity (kJ/mol)
c1[nH+][nH]c2c1CC2,N,922.3

**c1n[nH]c2c1OCC2**

ion formed,atom,proton affinity (kJ/mol)
c1[nH+][nH]c2c1OCC2,N,917.7
c1n[nH]c2c1[OH+]CC2,O,778.9

**c1nc2c([nH]1)CCN2**

ion formed,atom,proton affinity (kJ/mol)
c1[nH]c2c([nH+]1)NCC2,N,966.4
c1nc2c([nH]1)CC[NH2+]2,N,933.7

**c1nc2c([nH]1)NC2**

ion formed,atom,proton affinity (kJ/mol)
c1[nH]c2c([nH+]1)CN2,N,955.0
c1nc2c([nH]1)[NH2+]C2,N,890.6

**c1nc2c([nH]1)OCC2**

ion formed,atom,proton affinity (kJ/mol)
c1[nH]c2c([nH+]1)CCO2,N,957.5
c1nc2c([nH]1)[OH+]CC2,O,757.3